Electron affinities of radicals (calculated, isolated molecules, 298.15 K, ±0.5 kcal/mol)

{"radical": "C=CCC=CS[C](C#N)C=C", "anion": "C=CCC=CS[C-](C#N)C=C", "electron_affinity_kcal_per_mol": 51.9}